Calculated dissociation curves of FC(F)N1CC1 and chloromethane, CCl, C···Cl (isolated molecules, molecules kept rigid in the shapes that they have in contact, zero with the same shapes far apart, machine-learned potential, ±0.4 kJ/mol):

distance (Å),interaction energy (kJ/mol)
3.27,-8
3.47,-15
3.67,-17
3.87,-16
4.07,-14
4.37,-11
4.67,-8
5.17,-5
5.67,-3
6.67,-2
7.67,-1
9.67,0